# Bond strengths, calculated (isolated molecules, 298.15 K, machine-learned potential, ±3 kJ/mol)

## Cc1cccc2ccc(Cc3ccccc3)cc12

bond	radicals formed	bond dissociation enthalpy (kJ/mol)
C-H	Cc1cccc2ccc([CH]c3ccccc3)cc12 + [H] (hydrogen atom)	345.1
C-H	[CH2]c1cccc2ccc(Cc3ccccc3)cc12 + [H] (hydrogen atom)	372.1
C-C	[CH2]c1ccc2cccc(C)c2c1 + [c]1ccccc1 (phenyl radical)	376.5
C-C	Cc1cccc2cc[c]cc12 + [CH2]c1ccccc1 (benzyl radical)	382.0
C-C	[CH3] (methyl radical) + [c]1cccc2ccc(Cc3ccccc3)cc12	433.9
C-H	Cc1cccc2ccc(Cc3ccccc3)[c]c12 + [H] (hydrogen atom)	469.9
C-H	Cc1[c]ccc2ccc(Cc3ccccc3)cc12 + [H] (hydrogen atom)	470.8
C-H	Cc1cccc2ccc(Cc3c[c]ccc3)cc12 + [H] (hydrogen atom)	470.8
C-H	Cc1cccc2c[c]c(Cc3ccccc3)cc12 + [H] (hydrogen atom)	470.8
C-H	Cc1c[c]cc2ccc(Cc3ccccc3)cc12 + [H] (hydrogen atom)	471.1
C-H	Cc1cccc2ccc(Cc3[c]cccc3)cc12 + [H] (hydrogen atom)	471.5
C-H	Cc1cccc2[c]cc(Cc3ccccc3)cc12 + [H] (hydrogen atom)	471.6
C-H	Cc1cccc2ccc(Cc3cc[c]cc3)cc12 + [H] (hydrogen atom)	472.2
C-H	Cc1cc[c]c2ccc(Cc3ccccc3)cc12 + [H] (hydrogen atom)	473.5

## CC(C)C1=NNCC1

bond	radicals formed	bond dissociation enthalpy (kJ/mol)
C-C	[CH3] (methyl radical) + C[CH]C1=NNCC1	301.4
C-H	C[C](C)C1=NNCC1 + [H] (hydrogen atom)	338.9
C-H	CC(C)C1=NNC[CH]1 + [H] (hydrogen atom)	343.3
N-H	CC(C)C1=N[N]CC1 + [H] (hydrogen atom)	360.3
C-H	CC(C)C1=NN[CH]C1 + [H] (hydrogen atom)	376.9
C-H	[CH2]C(C)C1=NNCC1 + [H] (hydrogen atom)	426.9
C-C	C[CH]C (isopropyl radical) + [C]1=NNCC1	430.2

## COC(=O)CC=CC(=O)Cc1ccccc1

bond	radicals formed	bond dissociation enthalpy (kJ/mol)
C-C	COC(=O)CC=C[C]=O + [CH2]c1ccccc1 (benzyl radical)	298.6
C-C	CO[C]=O + [CH2]C=CC(=O)Cc1ccccc1	315.5
C-H	COC(=O)[CH]C=CC(=O)Cc1ccccc1 + [H] (hydrogen atom)	339.7
C-H	COC(=O)CC=CC(=O)[CH]c1ccccc1 + [H] (hydrogen atom)	351.8
C-O	[CH3] (methyl radical) + [O]C(=O)CC=CC(=O)Cc1ccccc1	369.7
C-C	[CH2]C(=O)C=CCC(=O)OC + [c]1ccccc1 (phenyl radical)	405.1
C-C	[CH]=CCC(=O)OC + O=[C]Cc1ccccc1	405.9
C-C	[CH2]C(=O)OC + [CH]=CC(=O)Cc1ccccc1	407.1
C-H	[CH2]OC(=O)CC=CC(=O)Cc1ccccc1 + [H] (hydrogen atom)	417.1
C-O	C[O] (methoxy radical) + O=[C]CC=CC(=O)Cc1ccccc1	419.6
C-H	COC(=O)CC=[C]C(=O)Cc1ccccc1 + [H] (hydrogen atom)	446.0
C-H	COC(=O)C[C]=CC(=O)Cc1ccccc1 + [H] (hydrogen atom)	457.3
C-H	COC(=O)CC=CC(=O)Cc1[c]cccc1 + [H] (hydrogen atom)	469.6
C-H	COC(=O)CC=CC(=O)Cc1c[c]ccc1 + [H] (hydrogen atom)	469.6
C-H	COC(=O)CC=CC(=O)Cc1cc[c]cc1 + [H] (hydrogen atom)	474.6